Isomers of C15H14FNO (calculated, isolated molecules, 298.15 K, ±0.012 eV)

| isomer | relative enthalpy (eV) |
| --- | --- |
| COc1ccc([C@H]2N[C@H]2c2ccc(F)cc2)cc1 | 0.007 |
| COc1ccc([C@H]2N[C@@H]2c2ccc(F)cc2)cc1 | 0.000 |